Bond lengths and angles of C=Cc1ccc2c(NC(C)=O)nccc2c1, calculated (isolated molecules, atoms numbered as in the SMILES, hydrogens last):

bond: length (Å)
C1=C2: 1.337
C2-C3: 1.466
C3:C4: 1.422
C4:C5: 1.366
C5:C6: 1.418
C6:C7: 1.422
C7-N8: 1.413
N8-C9: 1.383
C9-C10: 1.509
C9=O11: 1.211
C7:N12: 1.312
N12:C13: 1.357
C13:C14: 1.367
C14:C15: 1.414
C15:C16: 1.415
C16:C3: 1.376
C15:C6: 1.414

angle: value (degrees)
C1-C2-C3: 126.3
C2-C3-C4: 122.2
C2-C3-C16: 119.2
C4-C3-C16: 118.6
C3-C4-C5: 121.3
C4-C5-C6: 120.5
C5-C6-C7: 124.3
C5-C6-C15: 118.9
C7-C6-C15: 116.7
C6-C7-N8: 121.6
C6-C7-N12: 124.2
N8-C7-N12: 114.1
C7-N8-C9: 124.5
N8-C9-C10: 113.7